Tautomers, calculated (gas phase, 298.15 K, ±0.4 kcal/mol)

tautomer A	tautomer B	ΔH (A to B) (kcal/mol)	ΔG (A to B) (kcal/mol)	B at equilibrium (%)
CC(=O)C1CCCCN1	C=C(O)C1CCCCN1	9.9	10.7	<1
CC(=O)C1CCCCN1	CC(O)=C1CCCCN1	6.7	6.8	<1